Reaction energies, calculated (gas phase, 298.15 K, ±0.03 eV)

reaction	reaction enthalpy (eV)	Gibbs energy of reaction (eV)	log10 K
OCCC=CC(O)CF → O=C(C=CCCO)CF + hydrogen, [H][H]	0.679	0.266	-4.5
OCCC=CC(O)CF + water, O → OCCCC(O)C(O)CF	-0.531	-0.025	0.4
C#CC=CCOC=C + chlorine, ClCl → C#CC=CC(Cl)OC=C + hydrogen chloride, Cl	-1.335	-1.300	22.0
C#CC=CCOC=C + hydrogen, [H][H] → C=CC=CCOC=C	-1.838	-1.458	24.6
C=COC(C)C=CF + bromine, BrBr → CC(C=CF)OC(Br)CBr	-1.213	-0.728	12.3
C=COC(C)C=CF + water, O → CC(C=CF)OCCO	-0.265	0.195	-3.3
C=COC(F)C=CO + water, O → OC=CC(F)OCCO	-0.375	0.114	-1.9
C=COC(F)C=CO + hydrogen, [H][H] → C=COC(F)CCO	-1.117	-0.745	12.6
C=COC(N)C=CCN + bromine, BrBr → C=COC(N)C(Br)C(Br)CN	-1.166	-0.629	10.6
C=COC(N)C=CCN + chlorine, ClCl → C=COC(N)C=CC(N)Cl + hydrogen chloride, Cl	-1.513	-1.474	24.9
C=COC(O)C=CCF + 1,3-butadiene, C=CC=C → C=COC(O)C1CC=CCC1CF	-1.785	-1.124	19.0
C=COC(O)C=CCF + hydrogen chloride, Cl → OC(C=CCF)OCCCl	-0.531	-0.082	1.4
C=COCC=CC#CC + hydrogen chloride, Cl → CC#CC=CCOCCCl	-0.417	0.018	-0.3
C=COCC=CC#CC + chlorine, ClCl → C=COC(Cl)C=CC#CC + hydrogen chloride, Cl	-1.352	-1.308	22.1
C=COCC=CC#N + chlorine, ClCl → C=COC(Cl)C=CC#N + hydrogen chloride, Cl	-1.246	-1.252	21.2
C=COCC=CC#N + hydrogen, [H][H] → C=COCCCC#N	-1.309	-0.930	15.7